Computed electron affinities of radicals (gas phase, 298.15 K, from a machine-learned potential, ±0.4 kcal/mol):

radical             anion                electron affinity (kcal/mol)
FC1CCC[N]CC1        FC1CCC[N-]CC1        22.7
[CH2]C(=O)C(=C)C=C  C=CC(=C)C([CH2-])=O  47.0